Effects of one substituent (calculated, gas phase, 298.15 K, ±0.6 kcal/mol):

Bond dissociation enthalpy

substituent: molecule; product; bond dissociation enthalpy (kcal/mol)
- H: CNC(=O)Cc1ccc(C)cc1; C[NH] + Cc1ccc(C[C]=O)cc1; 97.9
- carbamoyl: Cc1ccc(CC(=O)NCC(N)=O)cc1; Cc1ccc(C[C]=O)cc1 + [NH]CC(N)=O; 98.2
- methoxy: COCNC(=O)Cc1ccc(C)cc1; COC[NH] + Cc1ccc(C[C]=O)cc1; 98.7
- hydroxymethyl: Cc1ccc(CC(=O)NCCO)cc1; Cc1ccc(C[C]=O)cc1 + [NH]CCO; 98.8
- oxiranyl: Cc1ccc(CC(=O)NCC2CO2)cc1; Cc1ccc(C[C]=O)cc1 + [NH]CC1CO1; 99.3
- cyanomethyl: Cc1ccc(CC(=O)NCCC#N)cc1; Cc1ccc(C[C]=O)cc1 + N#CCC[NH]; 99.8
- acetoxy: CC(=O)OCNC(=O)Cc1ccc(C)cc1; CC(=O)OC[NH] + Cc1ccc(C[C]=O)cc1; 100.2

- dimethylamino: CN(C)CCCC[N+](=O)[O-]; CN(C)CC[CH]C[N+](=O)[O-] + [H]; 98.5
- benzyl: O=[N+]([O-])CCCCCc1ccccc1; O=[N+]([O-])C[CH]CCCc1ccccc1 + [H]; 98.6
- acetamido: CC(=O)NCCCC[N+](=O)[O-]; CC(=O)NCC[CH]C[N+](=O)[O-] + [H]; 98.8
- hydroxy: O=[N+]([O-])CCCCO; O=[N+]([O-])C[CH]CCO + [H]; 99.1
- carbamoyl: NC(=O)CCCC[N+](=O)[O-]; NC(=O)CC[CH]C[N+](=O)[O-] + [H]; 99.3
- isopropyl: CC(C)CCCC[N+](=O)[O-]; CC(C)CC[CH]C[N+](=O)[O-] + [H]; 99.3
- amino: NCCCC[N+](=O)[O-]; NCC[CH]C[N+](=O)[O-] + [H]; 99.4
- ethyl: CCCCCC[N+](=O)[O-]; CCCC[CH]C[N+](=O)[O-] + [H]; 99.5
- H: CCCC[N+](=O)[O-]; CC[CH]C[N+](=O)[O-] + [H]; 99.5
- tert-butyl: CC(C)(C)CCCC[N+](=O)[O-]; CC(C)(C)CC[CH]C[N+](=O)[O-] + [H]; 99.5
- formyl: O=CCCCC[N+](=O)[O-]; O=CCC[CH]C[N+](=O)[O-] + [H]; 99.5
- acetyl: CC(=O)CCCC[N+](=O)[O-]; CC(=O)CC[CH]C[N+](=O)[O-] + [H]; 99.5
- methylthio: CSCCCC[N+](=O)[O-]; CSCC[CH]C[N+](=O)[O-] + [H]; 99.5
- aminomethyl: NCCCCC[N+](=O)[O-]; NCCC[CH]C[N+](=O)[O-] + [H]; 99.5
- cyclopropyl: O=[N+]([O-])CCCCC1CC1; O=[N+]([O-])C[CH]CCC1CC1 + [H]; 99.5
- vinyl: C=CCCCC[N+](=O)[O-]; C=CCC[CH]C[N+](=O)[O-] + [H]; 99.6
- hydroxymethyl: O=[N+]([O-])CCCCCO; O=[N+]([O-])C[CH]CCCO + [H]; 99.6
- methoxycarbonyl: COC(=O)CCCC[N+](=O)[O-]; COC(=O)CC[CH]C[N+](=O)[O-] + [H]; 99.6
- methyl: CCCCC[N+](=O)[O-]; CCC[CH]C[N+](=O)[O-] + [H]; 99.6
- mercapto: O=[N+]([O-])CCCCS; O=[N+]([O-])C[CH]CCS + [H]; 99.6
- carboxy: O=C(O)CCCC[N+](=O)[O-]; O=C(O)CC[CH]C[N+](=O)[O-] + [H]; 99.6
- trifluoromethyl: O=[N+]([O-])CCCCC(F)(F)F; O=[N+]([O-])C[CH]CCC(F)(F)F + [H]; 99.7
- methoxy: COCCCC[N+](=O)[O-]; COCC[CH]C[N+](=O)[O-] + [H]; 99.8
- chloro: O=[N+]([O-])CCCCCl; O=[N+]([O-])C[CH]CCCl + [H]; 99.8
- phenyl: O=[N+]([O-])CCCCc1ccccc1; O=[N+]([O-])C[CH]CCc1ccccc1 + [H]; 99.8
- fluoro: O=[N+]([O-])CCCCF; O=[N+]([O-])C[CH]CCF + [H]; 99.8
- acetoxy: CC(=O)OCCCC[N+](=O)[O-]; CC(=O)OCC[CH]C[N+](=O)[O-] + [H]; 99.8
- nitro: O=[N+]([O-])CCCC[N+](=O)[O-]; O=[N+]([O-])C[CH]CC[N+](=O)[O-] + [H]; 99.9
- methylsulfonyl: CS(=O)(=O)CCCC[N+](=O)[O-]; CS(=O)(=O)CC[CH]C[N+](=O)[O-] + [H]; 100.0
- cyano: N#CCCCC[N+](=O)[O-]; N#CCC[CH]C[N+](=O)[O-] + [H]; 100.1
- ethynyl: C#CCCCC[N+](=O)[O-]; C#CCC[CH]C[N+](=O)[O-] + [H]; 100.3
- bromo: O=[N+]([O-])CCCCBr; O=[N+]([O-])C[CH]CCBr + [H]; 100.8

Hydration of the carbonyl group with O

substituent: molecule; product; reaction enthalpy (kcal/mol)
- difluoromethyl: CN(C)CC(=O)C(F)F; CN(C)CC(O)(O)C(F)F; -14.1
- aminomethyl: CN(C)CC(=O)CN; CN(C)CC(O)(O)CN; -10.7
- chloromethyl: CN(C)CC(=O)CCl; CN(C)CC(O)(O)CCl; -10.3
- H: CN(C)CC=O; CN(C)CC(O)O; -9.7
- allyl: C=CCC(=O)CN(C)C; C=CCC(O)(O)CN(C)C; -9.6
- cyanomethyl: CN(C)CC(=O)CC#N; CN(C)CC(O)(O)CC#N; -9.6
- propargyl: C#CCC(=O)CN(C)C; C#CCC(O)(O)CN(C)C; -9.5
- benzyl: CN(C)CC(=O)Cc1ccccc1; CN(C)CC(O)(O)Cc1ccccc1; -8.4
- carboxymethyl: CN(C)CC(=O)CC(=O)O; CN(C)CC(O)(O)CC(=O)O; -7.9
- 4-(trifluoromethyl)phenyl: CN(C)CC(=O)c1ccc(C(F)(F)F)cc1; CN(C)CC(O)(O)c1ccc(C(F)(F)F)cc1; -7.8
- 2-hydroxyethyl: CN(C)CC(=O)CCO; CN(C)CC(O)(O)CCO; -7.7
- vinyl: C=CC(=O)CN(C)C; C=CC(O)(O)CN(C)C; -4.5